Relaxed molecules, calculated positions (Å). Atoms in the order of the SMILES, hydrogens last

## O=C(CC1CCC1)SCc1ccncc1

atom x y z
O1 1.701 1.558 0.416
C2 1.141 1.362 -0.636
C3 1.740 0.553 -1.758
C4 1.787 -0.912 -1.353
C5 0.460 -1.693 -1.209
C6 1.183 -2.920 -1.805
C7 2.230 -1.954 -2.401
S8 -0.498 1.941 -0.992
C9 -0.926 2.649 0.622
C10 -1.507 1.624 1.549
C11 -0.707 0.915 2.438
C12 -1.298 -0.035 3.262
N13 -2.603 -0.320 3.258
C14 -3.363 0.368 2.401
C15 -2.869 1.336 1.538
H16 1.149 0.671 -2.668
H17 2.748 0.930 -1.938
H18 2.380 -1.017 -0.443
H19 -0.292 -1.305 -1.896
H20 0.021 -1.777 -0.217
H21 1.619 -3.539 -1.022
H22 0.628 -3.554 -2.492
H23 1.944 -1.637 -3.405
H24 3.276 -2.257 -2.406
H25 -1.640 3.443 0.415
H26 -0.011 3.078 1.024
H27 0.358 1.097 2.482
H28 -0.693 -0.596 3.963
H29 -4.420 0.133 2.408
H30 -3.540 1.857 0.867

Angles: O1–C2–C3 123°, O1–C2–S8 123°, C3–C2–S8 113°, C2–C3–C4 109°, C3–C4–C5 119°, C3–C4–C7 119°, C5–C4–C7 88°, C4–C5–C6 88°, C5–C6–C7 88°, C4–C7–C6 88°, C2–S8–C9 100°, S8–C9–C10 112°, C9–C10–C11 121°, C9–C10–C15 121°, C11–C10–C15 118°, C10–C11–C12 119°, C11–C12–N13 124°, C12–N13–C14 117°, N13–C14–C15 124°, C10–C15–C14 119°

## Nc1ccc(/C(O)=C/C(=O)CC=O)cc1

atom x y z
N1 2.249 -1.568 -4.240
C2 1.480 -1.221 -3.142
C3 0.095 -1.070 -3.260
C4 -0.661 -0.669 -2.174
C5 -0.065 -0.408 -0.936
C6 -0.896 0.011 0.194
O7 -2.189 0.089 -0.075
C8 -0.423 0.309 1.451
C9 -1.325 0.709 2.483
O10 -2.554 0.819 2.310
C11 -0.768 1.066 3.842
C12 -0.967 2.543 4.099
O13 -0.098 3.266 4.517
C14 1.321 -0.559 -0.825
C15 2.083 -0.958 -1.907
H16 3.146 -1.972 -4.037
H17 1.764 -2.043 -4.981
H18 -0.384 -1.264 -4.209
H19 -1.730 -0.557 -2.274
H20 -2.630 0.389 0.770
H21 0.629 0.250 1.669
H22 -1.362 0.526 4.584
H23 0.284 0.818 3.955
H24 -1.976 2.923 3.876
H25 1.819 -0.367 0.114
H26 3.155 -1.064 -1.803

Angles: N1–C2–C3 121°, N1–C2–C15 121°, C3–C2–C15 119°, C2–C3–C4 120°, C3–C4–C5 121°, C4–C5–C6 120°, C4–C5–C14 118°, C6–C5–C14 122°, C5–C6–O7 115°, C5–C6–C8 125°, O7–C6–C8 121°, C6–C8–C9 120°, C8–C9–O10 123°, C8–C9–C11 119°, O10–C9–C11 118°, C9–C11–C12 110°, C11–C12–O13 123°, C5–C14–C15 121°, C2–C15–C14 121°